Relaxed molecules, calculated positions (bohr). Atoms in the order of the SMILES, hydrogens last

## C=CC=C=CC(=C)C

atom x y z
C1 -0.839 -5.882 4.167
C2 -1.342 -3.785 2.850
C3 -0.279 -3.280 0.355
C4 -0.759 -1.226 -0.954
C5 -1.237 0.843 -2.241
C6 0.260 3.168 -2.052
C7 -0.371 5.187 -3.444
C8 2.463 3.172 -0.276
H9 0.403 -7.324 3.422
H10 -1.657 -6.196 6.010
H11 -2.591 -2.360 3.620
H12 0.975 -4.696 -0.441
H13 -2.835 0.858 -3.526
H14 -1.971 5.140 -4.713
H15 0.701 6.921 -3.335
H16 3.421 4.989 -0.300
H17 3.811 1.701 -0.789
H18 1.845 2.769 1.649

## CP(C)[C@H]1C(=O)NC(=O)[C@H]1OC(F)(F)F

atom x y z
C1 -1.090 3.294 1.974
P2 -1.423 -0.120 2.498
C3 -4.873 -0.399 2.453
C4 -0.673 -1.355 -0.753
C5 -2.004 0.096 -2.819
O6 -4.211 0.064 -3.371
N7 -0.213 1.609 -4.005
C8 2.230 1.243 -3.175
O9 4.059 2.450 -3.754
C10 2.132 -1.058 -1.425
O11 3.770 -0.594 0.649
C12 4.984 -2.646 1.532
F13 3.404 -4.553 2.032
F14 6.674 -3.529 -0.120
F15 6.169 -2.009 3.622
H16 0.882 3.768 1.617
H17 -1.652 4.241 3.713
H18 -2.268 4.002 0.437
H19 -5.573 0.468 4.187
H20 -5.404 -2.388 2.485
H21 -5.750 0.504 0.828
H22 -1.300 -3.314 -0.765
H23 -0.679 2.896 -5.327
H24 2.816 -2.672 -2.509

## C=CC[C@H](C=C)S/C=C\Br

atom x y z
C1 5.855 2.104 2.847
C2 4.589 0.331 1.586
C3 2.978 0.858 -0.679
C4 0.191 0.234 -0.191
C5 -0.229 -2.510 0.307
C6 -1.356 -3.408 2.372
S7 -1.512 1.232 -3.027
C8 -4.596 0.601 -2.085
C9 -6.639 1.046 -3.485
Br10 -6.432 2.435 -6.747
H11 6.993 1.642 4.477
H12 5.789 4.065 2.269
H13 4.684 -1.614 2.218
H14 3.144 2.845 -1.206
H15 3.623 -0.267 -2.287
H16 -0.492 1.357 1.397
H17 0.429 -3.791 -1.153
H18 -2.023 -2.153 3.842
H19 -1.625 -5.413 2.648
H20 -4.835 -0.240 -0.234
H21 -8.533 0.640 -2.863

## NC(=O)[C@@H]1CC[C@H](CC(=O)O)CC1

atom x y z
N1 -6.658 -2.147 0.443
C2 -4.691 -1.442 -1.071
O3 -3.909 -2.821 -2.734
C4 -3.573 1.145 -0.474
C5 -1.542 1.895 -2.382
C6 0.910 0.409 -2.062
C7 1.902 0.533 0.645
C8 4.296 -1.029 0.949
C9 6.536 0.080 -0.403
O10 6.741 2.229 -1.116
O11 8.404 -1.634 -0.693
C12 -0.133 -0.353 2.483
C13 -2.515 1.246 2.225
H14 -7.522 -0.893 1.568
H15 -7.586 -3.734 -0.025
H16 -5.141 2.489 -0.606
H17 -2.260 1.646 -4.294
H18 -1.150 3.906 -2.123
H19 0.570 -1.563 -2.562
H20 2.329 1.156 -3.356
H21 2.367 2.500 1.087
H22 4.832 -1.166 2.941
H23 4.016 -2.962 0.287
H24 9.776 -0.750 -1.509
H25 -0.582 -2.337 2.103
H26 0.568 -0.255 4.422
H27 -3.933 0.643 3.595
H28 -2.053 3.211 2.659